Distorted molecules: computed positions (Å), displacements from the relaxed shape (Å), forces (eV/Å, ±0.009) and work on the way back, half of force times distance (eV); atoms in the order of the SMILES, hydrogens last

C=C[C@H](S/C=C\C=O)[S@](C)=O

atom,x (Å),y (Å),z (Å),dx (Å),dy (Å),dz (Å),Fx (eV/Å),Fy (eV/Å),Fz (eV/Å),work (eV)
C1,0.375,1.474,3.005,-0.055,0.124,-0.036,-2.178,-0.382,13.740,0.211
C2,0.397,1.221,1.867,-0.076,0.077,0.141,3.954,-0.928,-18.812,1.512
C3,-0.578,0.606,1.004,0.031,0.168,0.027,-2.111,-4.422,-0.247,0.408
S4,-0.064,-1.149,0.136,0.011,-0.031,-0.069,-3.562,0.361,4.048,0.165
C5,1.017,-0.616,-0.929,-0.147,-0.076,-0.070,-6.549,14.128,7.497,0.318
C6,1.838,-1.167,-1.527,-0.077,0.174,0.116,13.723,-9.790,-12.024,2.077
C7,1.691,-2.773,-1.521,-0.054,0.009,0.133,5.939,5.472,-4.732,0.450
O8,0.841,-3.267,-0.959,-0.061,0.086,0.020,-5.298,-3.418,3.759,-0.052
S9,-1.402,1.637,-0.235,0.009,-0.028,-0.096,2.978,4.971,1.956,0.150
C10,-2.470,0.686,-1.005,0.155,0.106,-0.119,-5.530,-5.769,0.395,0.758
O11,-0.356,2.171,-1.198,0.078,0.163,0.004,-0.953,-0.967,0.660,0.115
H12,-0.256,0.857,3.683,0.145,-0.147,0.042,-0.535,1.072,-0.480,0.128
H13,1.165,1.808,3.520,-0.066,-0.059,-0.031,2.779,1.812,1.615,0.170
H14,1.331,1.527,0.981,0.018,0.023,-0.163,-2.132,-0.179,3.170,0.280
H15,-1.328,0.164,1.706,0.072,0.030,0.038,-0.250,0.433,-0.882,0.019
H16,1.263,0.611,-0.789,-0.022,0.078,0.110,-1.265,-3.118,-0.763,0.150
H17,2.736,-0.612,-2.376,0.072,0.285,-0.092,-2.863,-1.879,2.970,0.507
H18,2.404,-3.308,-2.178,-0.015,0.053,0.127,0.137,-0.178,0.201,-0.007
H19,-3.310,1.144,-1.501,-0.131,-0.051,0.089,0.557,1.209,-0.648,0.096
H20,-3.330,0.178,-0.145,-0.038,-0.021,-0.031,2.972,1.119,-1.752,0.041
H21,-2.130,-0.175,-1.606,-0.015,0.055,-0.205,0.189,0.455,0.328,0.023

Sum of the work: 7.518 eV. Energy above the relaxed shape: 7.792 eV

CS/C=C/C(=O)CBr

atom,x (Å),y (Å),z (Å),dx (Å),dy (Å),dz (Å),Fx (eV/Å),Fy (eV/Å),Fz (eV/Å),work (eV)
C1,-2.591,-1.883,1.091,-0.018,0.009,-0.070,0.774,0.119,4.309,0.157
S2,-1.512,-1.716,-0.223,0.000,0.066,0.068,1.134,-0.786,-2.721,0.118
C3,-0.545,-0.318,0.064,0.028,0.076,-0.054,-5.638,-2.339,5.619,0.320
C4,0.415,0.067,-0.643,-0.032,-0.011,-0.026,3.611,1.962,-2.935,0.030
C5,1.054,1.276,-0.183,-0.097,-0.015,-0.011,3.328,1.087,-1.500,0.161
O6,0.813,1.915,0.801,-0.035,-0.002,-0.026,-0.911,0.345,1.074,-0.002
C7,2.293,1.803,-1.028,0.006,0.020,0.012,-1.683,-2.128,-0.838,0.031
Br8,3.716,0.463,-1.117,0.030,0.025,0.028,-0.289,0.056,-0.019,0.004
H9,-3.267,-2.713,0.971,-0.016,0.010,-0.014,-0.158,-0.113,-0.476,-0.004
H10,-2.013,-2.107,2.096,-0.029,-0.015,0.045,-1.014,0.341,-1.859,0.030
H11,-3.119,-0.964,1.277,0.032,0.015,-0.005,-0.538,0.205,-0.017,0.007
H12,-0.809,0.147,1.076,0.031,0.015,0.047,0.585,-0.146,-1.643,0.031
H13,0.743,-0.400,-1.552,-0.033,0.012,-0.029,0.078,-0.084,-0.184,-0.001
H14,2.722,2.624,-0.574,-0.004,-0.048,0.030,0.642,1.612,1.019,0.025
H15,2.008,2.028,-2.060,0.046,0.067,0.001,0.080,-0.129,0.172,0.002

Sum of the work: 0.910 eV. Energy above the relaxed shape: 0.895 eV

N#C[C@](N)(O)Cc1ccc(F)cc1

atom,x (Å),y (Å),z (Å),dx (Å),dy (Å),dz (Å),Fx (eV/Å),Fy (eV/Å),Fz (eV/Å),work (eV)
N1,-0.335,-2.576,-1.901,-0.054,0.023,-0.026,-1.291,1.808,4.773,0.006
C2,-0.634,-2.162,-0.802,-0.034,0.045,0.033,1.481,-1.803,-5.122,0.150
C3,-0.981,-1.628,0.531,0.008,0.023,0.042,-0.919,0.614,-0.646,0.010
N4,-1.316,-2.730,1.331,-0.011,0.017,-0.019,2.921,1.441,2.319,0.026
O5,-2.164,-0.788,0.360,-0.040,0.030,0.037,0.237,-2.522,1.656,0.012
C6,0.199,-0.821,1.120,0.006,0.044,0.038,-1.357,-0.104,-1.479,0.034
C7,0.578,0.373,0.327,0.037,0.011,0.039,0.922,0.011,-1.664,0.015
C8,1.503,0.282,-0.795,0.080,-0.003,-0.002,-1.683,0.491,0.959,0.069
C9,1.724,1.401,-1.622,0.009,-0.006,-0.062,-3.649,1.175,5.405,0.188
C10,1.169,2.676,-1.289,0.061,0.070,-0.056,-3.137,-5.741,4.573,0.425
F11,1.479,3.702,-1.929,0.095,0.009,0.041,0.869,3.380,-2.100,-0.013
C12,0.163,2.717,-0.183,-0.070,-0.009,-0.013,2.789,0.631,-2.097,0.087
C13,-0.071,1.566,0.585,-0.027,-0.027,-0.003,0.410,1.436,-0.887,0.024
H14,-2.036,-3.240,1.002,0.038,0.041,0.034,-2.819,-1.964,-1.613,0.121
H15,-1.539,-2.457,2.278,0.057,-0.071,0.029,0.117,0.151,0.002,0.002
H16,-1.882,-0.076,-0.142,-0.016,-0.033,0.049,0.625,2.461,-1.633,0.086
H17,-0.119,-0.637,2.096,-0.014,-0.051,0.002,-0.453,0.920,1.673,0.019
H18,1.005,-1.450,1.202,-0.037,0.092,0.051,1.909,-1.757,0.086,0.114
H19,1.919,-0.704,-1.037,0.035,-0.044,0.004,-0.037,0.589,0.044,0.014
H20,2.304,1.363,-2.390,-0.089,0.004,0.008,3.643,-0.442,-4.639,0.182
H21,-0.178,3.728,0.065,0.033,0.044,0.010,-0.282,-0.624,0.054,0.018
H22,-0.745,1.662,1.411,-0.024,-0.008,-0.018,-0.295,-0.150,0.340,-0.001

Sum of the work: 1.586 eV. Energy above the relaxed shape: 1.558 eV